Computed tautomers (isolated molecules, 298.15 K, from a machine-learned potential, ±0.5 kcal/mol)

tautomer A: tautomer B; ΔH (A to B) (kcal/mol); ΔG (A to B) (kcal/mol)
Cc1ccc(N=C(C(O)O)S(C)=O)cc1: Cc1ccc(NC(C(=O)O)S(C)=O)cc1; -25.3; -24.9
Cc1ccc(NC(=C(O)O)S(C)=O)cc1: Cc1ccc(NC(C(=O)O)S(C)=O)cc1; -17.2; -17.1
CC=C1N=CC([N+](=O)[O-])=CN1: CCc1ncc([N+](=O)[O-])cn1; -18.1; -18.0
CC=C1N=CC([N+](=O)[O-])C=N1: CCc1ncc([N+](=O)[O-])cn1; -26.7; -26.7
CC=C1N=CC(=[N+]([O-])O)C=N1: CCc1ncc([N+](=O)[O-])cn1; -24.0; -24.2